# Reaction enthalpies from bond strengths, computed (gas phase, 298.15 K, bond dissociation enthalpies in kcal/mol, ±0.5 kcal/mol)

CC#CC=NCC(C)=O + Br (hydrogen bromide) → CC(=O)Br + CC#CC=NC; broken C-C in CC#CC=NCC(C)=O 66.7, Br-H in Br (hydrogen bromide) 87.2; formed C-Br in CC(=O)Br 69.3, C-H in CC#CC=NC 84.2; ΔH 153.9 - 153.5 = 0.4 kcal/mol

CC#CCN=CCCl + Br (hydrogen bromide) → CC#CCBr + N=CCCl; broken C-N in CC#CCN=CCCl 62.8, Br-H in Br (hydrogen bromide) 87.2; formed C-Br in CC#CCBr 57.0, N-H in N=CCCl 91.5; ΔH 150.0 - 148.5 = 1.5 kcal/mol